Vibrations, computed (isolated molecules, harmonic)

**CC(=O)N[N@]1C[C@@H]1[C@@H]1CO1, C6H10N2O2**

Frequencies (harmonic, cm-1): 16, 69, 93, 124, 133, 203, 248, 307, 414, 496, 516, 525, 564, 586, 648, 753, 812, 854, 873, 903, 952, 1022, 1030, 1050, 1061, 1076, 1112, 1124, 1157, 1172, 1177, 1189, 1275, 1292, 1356, 1403, 1413, 1447, 1470, 1484, 1494, 1504, 1529, 1757, 3064, 3119, 3131, 3138, 3147, 3156, 3176, 3219, 3232, 3553
Zero-point energy: 4.440 eV
Entropy at 298.15 K (vibrations below 60 cm^-1 counted as 60): 418.3 J/(mol K)
Rotational constants (GHz): 2.794, 0.810, 0.696

**CC(=O)N[N@]1C[C@H]1CC#N, C6H9N3O**

Frequencies (harmonic, cm-1): 43, 62, 81, 112, 128, 164, 284, 345, 358, 367, 407, 484, 540, 551, 623, 647, 820, 869, 887, 932, 953, 978, 1020, 1057, 1073, 1108, 1120, 1142, 1204, 1252, 1258, 1289, 1326, 1405, 1445, 1476, 1479, 1490, 1504, 1511, 1763, 2300, 3058, 3072, 3124, 3141, 3144, 3154, 3196, 3245, 3601
Zero-point energy: 4.128 eV
Entropy at 298.15 K (vibrations below 60 cm^-1 counted as 60): 426.9 J/(mol K)
Rotational constants (GHz): 3.210, 0.670, 0.590

**CC(=O)N[N@]1C[C@H]1CF, C5H9FN2O**

Frequencies (harmonic, cm-1): 60, 70, 88, 125, 148, 221, 309, 350, 395, 478, 502, 552, 623, 648, 828, 874, 904, 948, 999, 1014, 1057, 1059, 1088, 1113, 1120, 1194, 1206, 1248, 1274, 1290, 1387, 1404, 1460, 1479, 1492, 1505, 1510, 1523, 1766, 3056, 3074, 3135, 3137, 3143, 3155, 3197, 3244, 3599
Zero-point energy: 3.971 eV
Entropy at 298.15 K (vibrations below 60 cm^-1 counted as 60): 407.7 J/(mol K)
Rotational constants (GHz): 3.573, 0.885, 0.749

**CC(=O)N[N@]1C[C@H]1CO, C5H10N2O2**

Frequencies (harmonic, cm-1): 71, 86, 126, 133, 144, 234, 344, 365, 414, 448, 513, 528, 544, 628, 664, 766, 869, 903, 960, 990, 1026, 1058, 1070, 1095, 1122, 1125, 1180, 1207, 1249, 1270, 1291, 1348, 1405, 1433, 1476, 1482, 1492, 1502, 1513, 1515, 1751, 3011, 3058, 3081, 3137, 3139, 3160, 3168, 3237, 3599, 3709
Zero-point energy: 4.317 eV
Entropy at 298.15 K (vibrations below 60 cm^-1 counted as 60): 401.8 J/(mol K)
Rotational constants (GHz): 2.697, 1.208, 0.875

**CC(=O)N[N@]1C[C@H]1Cl, C4H7ClN2O**

Frequencies (harmonic, cm-1): 54, 92, 101, 195, 242, 306, 328, 401, 437, 477, 638, 657, 720, 815, 900, 958, 999, 1024, 1058, 1087, 1106, 1132, 1197, 1246, 1300, 1369, 1408, 1476, 1479, 1496, 1530, 1743, 3061, 3148, 3149, 3151, 3237, 3258, 3670
Zero-point energy: 3.140 eV
Entropy at 298.15 K (vibrations below 60 cm^-1 counted as 60): 386.6 J/(mol K)
Rotational constants (GHz): 4.612, 0.834, 0.823

**CC(=O)N[N@]1C[C@@H]1Cl, C4H7ClN2O**

Frequencies (harmonic, cm-1): 38, 84, 133, 166, 232, 318, 404, 488, 511, 536, 572, 606, 691, 808, 860, 916, 1015, 1030, 1061, 1070, 1118, 1142, 1180, 1292, 1317, 1350, 1414, 1464, 1477, 1486, 1501, 1772, 3064, 3127, 3138, 3177, 3202, 3229, 3524
Zero-point energy: 3.132 eV
Entropy at 298.15 K (vibrations below 60 cm^-1 counted as 60): 383.9 J/(mol K)
Rotational constants (GHz): 3.055, 1.050, 0.885